# Electron affinities of radicals, computed (isolated molecules, 298.15 K, ±0.4 kcal/mol)

radical,anion,electron affinity (kcal/mol)
[C]#CCSCCO,[C-]#CCSCCO,80.6
C#CCSCC[O],C#CCSCC[O-],54.3
[C]#CCSCCl,[C-]#CCSCCl,79.6
[C]#CCSCN,[C-]#CCSCN,78.6